Conformers (computed, isolated molecules, atoms numbered as in the SMILES, hydrogens last, from a machine-learned potential, ±0.1 kcal/mol)

**O=C(CO)C[C@@H](O)F**

conformer,shape,relative energy (kcal/mol)
1,O1-C2-C3-O4 4°; C2-C3-O4-H11 -6°; O1-C2-C5-C6 49°; C2-C5-C6-O7 -61°; C5-C6-O7-H15 42°; hydrogen bond O4-H···O1 2.06 Å; hydrogen bond O7-H···O1 1.97 Å,0.00
2,O1-C2-C3-O4 -4°; C2-C3-O4-H11 6°; O1-C2-C5-C6 -44°; C2-C5-C6-O7 176°; C5-C6-O7-H15 -173°; hydrogen bond O4-H···O1 2.05 Å,1.88
3,O1-C2-C3-O4 -158°; C2-C3-O4-H11 60°; O1-C2-C5-C6 71°; C2-C5-C6-O7 -63°; C5-C6-O7-H15 34°; hydrogen bond O7-H···O1 2.05 Å,2.33
4,O1-C2-C3-O4 3°; C2-C3-O4-H11 -4°; O1-C2-C5-C6 136°; C2-C5-C6-O7 -49°; C5-C6-O7-H15 -172°; hydrogen bond O4-H···O1 2.02 Å,2.95
5,O1-C2-C3-O4 -5°; C2-C3-O4-H11 6°; O1-C2-C5-C6 -20°; C2-C5-C6-O7 64°; C5-C6-O7-H15 -60°; hydrogen bond O4-H···O1 2.05 Å; hydrogen bond O7-H···O1 2.06 Å,3.34

**CO[C@@](O)(CCc1ccccc1)SC**

conformer,shape,relative energy (kcal/mol)
1,C1-O2-C3-O4 50°; O2-C3-O4-H18 168°; O2-C3-C5-C6 172°; C3-C5-C6-C7 63°; C5-C6-C7-C8 72°,0.00
2,C1-O2-C3-O4 49°; O2-C3-O4-H18 76°; O2-C3-C5-C6 -48°; C3-C5-C6-C7 -60°; C5-C6-C7-C8 105°,0.01
3,C1-O2-C3-O4 51°; O2-C3-O4-H18 -81°; O2-C3-C5-C6 -62°; C3-C5-C6-C7 180°; C5-C6-C7-C8 87°,0.47
4,C1-O2-C3-O4 52°; O2-C3-O4-H18 -80°; O2-C3-C5-C6 -179°; C3-C5-C6-C7 179°; C5-C6-C7-C8 92°,0.57
5,C1-O2-C3-O4 62°; O2-C3-O4-H18 64°; O2-C3-C5-C6 -46°; C3-C5-C6-C7 -61°; C5-C6-C7-C8 -73°,0.87